**Computed conformers (gas phase, atoms numbered as in the SMILES, hydrogens last, machine-learned potential, ±0.004 eV)**

CN(C)[C@@H]1C[C@H](CN)CCC1=O

conformer: shape, ΔE (eV)
1: C1-N2-C4-C5 -166°; C5-C6-C7-N8 174°; C6-C7-N8-H25 -71°, 0.000
2: C1-N2-C4-C5 64°; C5-C6-C7-N8 63°; C6-C7-N8-H25 169°, 0.007
3: C1-N2-C4-C5 63°; C5-C6-C7-N8 63°; C6-C7-N8-H25 57°, 0.011
4: C1-N2-C4-C5 -167°; C5-C6-C7-N8 176°; C6-C7-N8-H25 -56°, 0.016
5: C1-N2-C4-C5 -172°; C5-C6-C7-N8 64°; C6-C7-N8-H25 72°, 0.049

CN(C)[C@@H]1C[C@@H](Cc2ccccc2)CCC1=O

1: C1-N2-C4-C5 62°; C5-C6-C7-C8 -60°; C6-C7-C8-C9 100°, 0.000
2: C1-N2-C4-C5 63°; C5-C6-C7-C8 -176°; C6-C7-C8-C9 -106°, 0.002
3: C1-N2-C4-C5 -74°; C5-C6-C7-C8 -57°; C6-C7-C8-C9 107°, 0.032

CN(C)[C@@H]1C[C@H](Cc2ccccc2)CCC1=O

1: C1-N2-C4-C5 64°; C5-C6-C7-C8 174°; C6-C7-C8-C9 105°, 0.000
2: C1-N2-C4-C5 -73°; C5-C6-C7-C8 62°; C6-C7-C8-C9 -105°, 0.042
3: C1-N2-C4-C5 -50°; C5-C6-C7-C8 63°; C6-C7-C8-C9 74°, 0.043
4: C1-N2-C4-C5 -73°; C5-C6-C7-C8 173°; C6-C7-C8-C9 105°, 0.052

CN(C)[C@@H]1C[C@H](Cl)CCC1=O

1: C1-N2-C4-C5 64°, 0.000
2: C1-N2-C4-C5 -73°, 0.044
3: C1-N2-C4-C5 -50°, 0.057
4: C1-N2-C4-C5 -179°, 0.058

CN(C)[C@@H]1C[C@@H](S)CCC1=O

1: C1-N2-C4-C5 180°; C5-C6-S7-H22 61°, 0.000
2: C1-N2-C4-C5 180°; C5-C6-S7-H22 -62°, 0.028
3: C1-N2-C4-C5 -162°; C5-C6-S7-H22 -62°, 0.217
4: C1-N2-C4-C5 67°; C5-C6-S7-H22 -57°, 0.225
5: C1-N2-C4-C5 64°; C5-C6-S7-H22 -177°, 0.226

CN(C)[C@@H]1C[C@@H]([N+](=O)[O-])CCC1=O

1: C1-N2-C4-C5 179°; C5-C6-N7-O8 -121°, 0.000
2: C1-N2-C4-C5 -169°; C5-C6-N7-O8 -56°, 0.076
3: C1-N2-C4-C5 53°; C5-C6-N7-O8 132°, 0.113
4: C1-N2-C4-C5 -180°; C5-C6-N7-O8 78°, 0.132
5: C1-N2-C4-C5 71°; C5-C6-N7-O8 -129°, 0.190